Computed reaction thermochemistry (isolated molecules, 298.15 K, ±0.6 kcal/mol)

| reaction | ΔH (kcal/mol) |
| --- | --- |
| NCC(=O)C=CCCO + methylamine, CN → CN=C(C=CCCO)CN + water, O | 1.8 |
| NCC(=O)C=CCCO → NCC(=O)C=CCC=O + hydrogen, [H][H] | 18.4 |
| NCC(=O)C=CCCO + water, O → NCC(O)(O)C=CCCO | -6.6 |
| NCC(=O)C=CCCO + hydrogen, [H][H] → NCC(O)C=CCCO | -14.1 |
| NCC(=O)C=CCS + bromine, BrBr → NCC(=O)C(Br)C(Br)CS | -25.3 |
| NCC(=O)C=CCS + hydrogen chloride, Cl → NCC(=O)CC(Cl)CS | -14.2 |
| NCC(=O)C=CCS + chlorine, ClCl → NCC(=O)C=CC(S)Cl + hydrogen chloride, Cl | -26.3 |
| NCC(=O)C=CCS + methylamine, CN → CN=C(C=CCS)CN + water, O | 1.4 |
| NCC=CC(=O)CCN + hydrogen, [H][H] → NCC=CC(O)CCN | -10.9 |
| NCC=CC(=O)CCN + methane, C → CC=CCN + NCCC=O | 10.8 |
| NCC=CC(=O)CCN + water, O → NCCC(=O)CC(O)CN | -12.4 |
| NCC=CC(=O)CCN + hydrogen chloride, Cl → NCCC(=O)C(Cl)CCN | -11.9 |
| NCC=CC(=O)CF + methane, C → CC(=O)C=CCN + fluoromethane, CF | 1.9 |
| NCC=CC(=O)CF + hydrogen, [H][H] → NCC=CC(O)CF | -15.3 |
| NCC=CC(=O)CF + water, O → NCC=CC(O)(O)CF | -4.9 |
| NCC=CC(=O)CF + hydrogen bromide, Br → NCC(Br)CC(=O)CF | -17.5 |
| NCC=CC(=O)CN + water, O → NCCC(O)C(=O)CN | -11.5 |
| NCC=CC(=O)CN + hydroxylamine, NO → NCC=CC(CN)=NO + water, O | -10.1 |
| NCC=CC(=O)CN + 1,3-butadiene, C=CC=C → NCC(=O)C1CC=CCC1CN | -38.4 |
| NCC=CC(=O)CN + methanol, CO → COC(O)(C=CCN)CN | -8.6 |
| NCC=CC(=O)CO + methanol, CO → COC(O)(C=CCN)CO | -7.2 |
| NCC=CC(=O)CO + hydrogen bromide, Br → NCCC(Br)C(=O)CO | -12.7 |
| NCC=CC(=O)CO + methane, C → CC=CCN + O=CCO | 11.8 |
| NCC=CC(=O)CO + bromine, BrBr → NCC(Br)C(Br)C(=O)CO | -26.1 |